# Calculated enthalpies of isomers (gas phase, 298.15 K, ±0.4 kcal/mol)

## C12H18N4O3

isomer,ΔH relative to the lowest isomer listed (kcal/mol)
NNc1ccccc1[C@H](O)O[C@@H]1CN[C@H](C=O)NC1,0.0
NNc1ccccc1[C@H](O)O[C@@H]1CN[C@@H](C=O)NC1,1.3

## C8H7NO

isomer,ΔH relative to the lowest isomer listed (kcal/mol)
COc1cccc(C#N)c1,0.0
COc1ccccc1C#N,0.6
N#CCOc1ccccc1,5.7
C=Cc1ncccc1C=O,6.9
C#Cc1ccc(C(C)=O)[nH]1,21.5
C#Cc1ccc(OC)nc1,30.6
C#Cc1cccc(OC)n1,31.5
C#C[C@H]1N[C@@H]1c1ccco1,68.0